**Bond strengths (calculated, isolated molecules, 298.15 K, ±1.9 kJ/mol)**

CCCCS(C)=O:

bond: radicals formed, bond dissociation enthalpy (kJ/mol)
C-S: CCCC[S]=O + [CH3] (methyl radical), 227
C-S: [CH2]CCC + C[S]=O, 228
C-C: [CH2]C (ethyl radical) + [CH2]CS(C)=O, 366
C-C: [CH3] (methyl radical) + [CH2]CCS(C)=O, 375
C-C: [CH2]CC + [CH2]S(C)=O, 375
C-H: CC[CH]CS(C)=O + [H] (hydrogen atom), 406
C-H: CCC[CH]S(C)=O + [H] (hydrogen atom), 411
C-H: C[CH]CCS(C)=O + [H] (hydrogen atom), 413
C-H: [CH2]S(=O)CCCC + [H] (hydrogen atom), 424
C-H: [CH2]CCCS(C)=O + [H] (hydrogen atom), 424

CCCCc1ccco1:

C-C: [CH2]CC + [CH2]c1ccco1, 310
C-H: CCC[CH]c1ccco1 + [H] (hydrogen atom), 355
C-C: [CH3] (methyl radical) + [CH2]CCc1ccco1, 374
C-C: [CH2]C (ethyl radical) + [CH2]Cc1ccco1, 374
C-H: C[CH]CCc1ccco1 + [H] (hydrogen atom), 414
C-H: CC[CH]Cc1ccco1 + [H] (hydrogen atom), 417
C-H: [CH2]CCCc1ccco1 + [H] (hydrogen atom), 423
C-C: [CH2]CCC + [c]1ccco1, 469
C-H: CCCCc1c[c]co1 + [H] (hydrogen atom), 500
C-H: CCCCc1cc[c]o1 + [H] (hydrogen atom), 501
C-H: CCCCc1[c]cco1 + [H] (hydrogen atom), 501